Calculated enthalpies of isomers of C10H13NS (isolated molecules, 298.15 K, ±0.01 eV)

isomer,ΔH relative to the lowest isomer listed (eV)
NC[C@H]1C[C@H]1/C=C/c1cccs1,0.000
NC[C@H]1C[C@@H]1/C=C/c1cccs1,0.036
NC[C@H]1C[C@H]1/C=C\c1cccs1,0.041
NC[C@H]1C[C@@H]1/C=C\c1cccs1,0.053